Calculated positions (nm) and forces (kJ/mol/nm, ±9), distorted molecules. Atoms in the order of the SMILES, hydrogens last

C[S@@](=O)/C=C\OCc1ccc(N)cc1

Energy above the relaxed shape: 39.3 kJ/mol

atom x y z Fx Fy Fz
C1 0.3265 0.3004 -0.0866 33 -521 580
S2 0.1673 0.2960 0.0077 1908 -2015 -443
O3 0.1291 0.4337 0.0228 -948 2148 242
C4 0.0738 0.2257 -0.1235 -319 -960 -468
C5 0.0702 0.0941 -0.1541 527 1350 1006
O6 0.1536 0.0064 -0.0921 467 2212 -392
C7 0.1121 -0.1233 -0.0926 -677 -2637 399
C8 -0.0113 -0.1447 -0.0043 326 127 -621
C9 -0.1236 -0.2131 -0.0533 747 45 311
C10 -0.2356 -0.2311 0.0262 1298 1106 460
C11 -0.2400 -0.1746 0.1542 318 -331 17
N12 -0.3469 -0.2005 0.2386 -1822 -1603 -2069
C13 -0.1296 -0.1051 0.2029 788 167 -568
C14 -0.0150 -0.0895 0.1234 -425 106 440
H15 0.3543 0.1976 -0.1137 -54 273 185
H16 0.4029 0.3471 -0.0227 -333 -233 -107
H17 0.3136 0.3593 -0.1760 -241 230 -209
H18 0.0108 0.2963 -0.1750 -100 72 -123
H19 0.0027 0.0562 -0.2273 -321 -397 -470
H20 0.1986 -0.1804 -0.0537 -466 144 -182
H21 0.0911 -0.1613 -0.1951 80 279 390
H22 -0.1166 -0.2572 -0.1522 -220 63 39
H23 -0.3172 -0.2826 -0.0117 -1405 -904 -510
H24 -0.3629 -0.1329 0.3055 -147 1493 1552
H25 -0.4375 -0.2168 0.1878 1445 114 702
H26 -0.1288 -0.0632 0.3023 -181 3 116
H27 0.0686 -0.0307 0.1632 -278 -327 -281

C=C[C@@H](O)C[C@@H](C=C)N(C)C

Energy above the relaxed shape: 1032.2 kJ/mol

atom x y z Fx Fy Fz
C1 0.0842 -0.3646 0.1246 -3543 6363 3460
C2 0.0644 -0.3064 0.0091 -6251 7485 16763
C3 -0.0120 -0.1604 0.0180 2381 -4411 1745
O4 -0.0634 -0.1399 0.1630 1420 -2311 -3447
C5 0.0935 -0.0616 -0.0275 -13852 -834 -11199
C6 0.0018 0.0785 -0.0567 5630 -2765 -5333
C7 -0.1177 0.0497 -0.1497 1845 1769 -2185
C8 -0.1193 0.0876 -0.2810 12965 1060 8449
N9 -0.0238 0.1373 0.0589 -1796 2656 4267
C10 0.0959 0.1600 0.1510 -2280 -4467 598
C11 -0.1014 0.2697 0.0398 1161 -3754 2703
H12 0.1210 -0.4490 0.1416 3278 -6876 795
H13 0.0476 -0.3179 0.2483 868 -947 -4229
H14 0.0904 -0.3288 -0.0679 5057 -4813 -15284
H15 -0.0810 -0.1915 -0.0597 -1297 1263 334
H16 -0.0849 -0.0533 0.1412 -1134 3085 556
H17 0.0941 -0.1222 -0.1573 1039 2187 3537
H18 0.1631 -0.0619 0.0280 9571 360 6461
H19 0.0957 0.1355 -0.1314 -2474 -580 1487
H20 -0.2055 0.0062 -0.1162 -1459 -685 1237
H21 -0.1835 0.0868 -0.3413 -9487 -712 -8065
H22 -0.0117 0.1276 -0.3287 -2830 -784 1416
H23 0.1594 0.2205 0.0999 2276 1782 -1066
H24 0.1446 0.0561 0.1850 -959 2237 -1161
H25 0.0611 0.1964 0.2451 -303 773 304
H26 -0.1809 0.2594 -0.0255 -1726 -342 -628
H27 -0.1133 0.3087 0.1374 -1166 170 875
H28 -0.0343 0.3302 0.0010 3065 3091 -2390